Bond dissociation enthalpies, calculated (gas phase, 298.15 K, ±0.02 eV)

Fc1nccc(Cc2ccccc2)n1:

| bond | radicals formed | bond dissociation enthalpy (eV) |
| --- | --- | --- |
| C-F | [F] (fluorine atom) + [c]1nccc(Cc2ccccc2)n1 | 5.609 |
| C-C | Fc1n[c]ccn1 + [CH2]c1ccccc1 (benzyl radical) | 3.861 |
| C-C | [CH2]c1ccnc(F)n1 + [c]1ccccc1 (phenyl radical) | 4.026 |
| C-H | Fc1n[c]cc(Cc2ccccc2)n1 + [H] (hydrogen atom) | 4.666 |
| C-H | Fc1nc[c]c(Cc2ccccc2)n1 + [H] (hydrogen atom) | 5.025 |
| C-H | Fc1nccc([CH]c2ccccc2)n1 + [H] (hydrogen atom) | 3.541 |
| C-H | Fc1nccc(Cc2[c]cccc2)n1 + [H] (hydrogen atom) | 4.879 |
| C-H | Fc1nccc(Cc2c[c]ccc2)n1 + [H] (hydrogen atom) | 4.886 |
| C-H | Fc1nccc(Cc2cc[c]cc2)n1 + [H] (hydrogen atom) | 4.899 |

Fc1nccc(Cl)n1:

| bond | radicals formed | bond dissociation enthalpy (eV) |
| --- | --- | --- |
| C-F | [F] (fluorine atom) + Clc1ccn[c]n1 | 5.605 |
| C-Cl | Fc1n[c]ccn1 + [Cl] (chlorine atom) | 4.016 |
| C-H | Fc1n[c]cc(Cl)n1 + [H] (hydrogen atom) | 4.721 |
| C-H | Fc1nc[c]c(Cl)n1 + [H] (hydrogen atom) | 5.094 |

N#Cc1ccnc(Br)n1:

| bond | radicals formed | bond dissociation enthalpy (eV) |
| --- | --- | --- |
| C-C | [C]#N + Brc1n[c]ccn1 | 5.332 |
| C-Br | N#Cc1ccn[c]n1 + [Br] (bromine atom) | 3.360 |
| C-H | N#Cc1[c]cnc(Br)n1 + [H] (hydrogen atom) | 5.060 |
| C-H | N#Cc1c[c]nc(Br)n1 + [H] (hydrogen atom) | 4.699 |